Calculated positions (bohr), a relaxed molecule. Atoms in the order of the SMILES, hydrogens last

**C=C(c1ccc(C(F)(F)F)cc1)C1CC1**

26
C=C(c1ccc(C(F)(F)F)cc1)C1CC1
C 0.824 5.034 -1.244
C 0.715 3.032 0.298
C 0.432 0.424 -0.679
C 1.250 -1.638 0.749
C 1.023 -4.095 -0.153
C -0.062 -4.522 -2.500
C -0.398 -7.146 -3.501
F -2.844 -7.818 -3.559
F 0.460 -7.361 -5.875
F 0.809 -8.871 -2.108
C -0.927 -2.494 -3.940
C -0.683 -0.054 -3.033
C 0.931 3.340 3.093
C -0.314 5.520 4.406
C -1.349 2.890 4.727
H 0.753 4.843 -3.276
H 1.028 6.919 -0.486
H 2.083 -1.331 2.587
H 1.683 -5.666 0.968
H -1.802 -2.833 -5.755
H -1.408 1.500 -4.142
H 2.716 2.733 3.889
H -1.395 6.817 3.262
H 0.662 6.366 5.983
H -1.088 1.956 6.520
H -3.096 2.453 3.767

Bonds of each atom but hydrogen, with their lengths:
C1: C2 2.529, H16 2.042, H17 2.042
C2: C1 2.529, C3 2.799, C13 2.820
C3: C2 2.799, C4 2.638, C12 2.648
C4: C3 2.638, C5 2.627, H18 2.041
C5: C4 2.627, C6 2.621, H19 2.040
C6: C5 2.621, C7 2.828, C11 2.633
C7: C6 2.828, F8 2.537, F9 2.533, F10 2.524
F8: C7 2.537
F9: C7 2.533
F10: C7 2.524
C11: C6 2.633, C12 2.615, H20 2.043
C12: C3 2.648, C11 2.615, H21 2.042
C13: C2 2.820, C14 2.833, C15 2.841, H22 2.047
C14: C13 2.833, C15 2.844, H23 2.039, H24 2.038
C15: C13 2.841, C14 2.844, H25 2.038, H26 2.041